Bond dissociation enthalpies (calculated, isolated molecules, 298.15 K, machine-learned potential, ±2 kJ/mol)

CC(=O)c1ccc(C(F)(F)F)cc1:

bond: radicals formed; bond dissociation enthalpy (kJ/mol)
- C-C: [CH3] + O=[C]c1ccc(C(F)(F)F)cc1; 358
- C-C: C[C]=O + FC(F)(F)c1cc[c]cc1; 407
- C-C: CC(=O)c1cc[c]cc1 + F[C](F)F; 460
- C-F: CC(=O)c1ccc([C](F)F)cc1 + [F]; 490
- C-H: [CH2]C(=O)c1ccc(C(F)(F)F)cc1 + [H]; 404
- C-H: CC(=O)c1[c]cc(C(F)(F)F)cc1 + [H]; 470
- C-H: CC(=O)c1c[c]c(C(F)(F)F)cc1 + [H]; 478

C=CC(O)CC(=O)C[Si](C)(C)C:

- C-C: [CH]=C + C[Si](C)(C)CC(=O)C[CH]O; 406
- C-O: C=C[CH]CC(=O)C[Si](C)(C)C + [OH]; 350
- C-C: C=C[CH]O + [CH2]C(=O)C[Si](C)(C)C; 287
- C-C: [CH2]C(O)C=C + C[Si](C)(C)C[C]=O; 364
- C-C: C=CC(O)C[C]=O + [CH2][Si](C)(C)C; 363
- C-Si: [CH2]C(=O)CC(O)C=C + C[Si](C)C; 374
- C-Si: C=CC(O)CC(=O)C[Si](C)C + [CH3]; 390
- C-H: [CH]=CC(O)CC(=O)C[Si](C)(C)C + [H]; 468
- C-H: C=[C]C(O)CC(=O)C[Si](C)(C)C + [H]; 458
- C-H: C=C[C](O)CC(=O)C[Si](C)(C)C + [H]; 329
- O-H: C=CC([O])CC(=O)C[Si](C)(C)C + [H]; 454
- C-H: C=CC(O)[CH]C(=O)C[Si](C)(C)C + [H]; 397
- C-H: C=CC(O)CC(=O)[CH][Si](C)(C)C + [H]; 401
- C-H: [CH2][Si](C)(C)CC(=O)CC(O)C=C + [H]; 424

CSC1CCN(C(F)(F)F)CC1:

- C-S: [CH3] + FC(F)(F)N1CCC([S])CC1; 310
- C-S: C[S] + FC(F)(F)N1CC[CH]CC1; 304
- C-N: CSC1CC[N]CC1 + F[C](F)F; 408
- C-F: CSC1CCN([C](F)F)CC1 + [F]; 524
- C-H: [CH2]SC1CCN(C(F)(F)F)CC1 + [H]; 392
- C-H: CS[C]1CCN(C(F)(F)F)CC1 + [H]; 388
- C-H: CSC1[CH]CN(C(F)(F)F)CC1 + [H]; 422
- C-H: CSC1C[CH]N(C(F)(F)F)CC1 + [H]; 398

COC1CCC(SC)C1:

- C-O: [CH3] + CSC1CCC([O])C1; 348
- C-O: C[O] + CSC1C[CH]CC1; 354
- C-S: COC1C[CH]CC1 + C[S]; 296
- C-S: COC1CCC([S])C1 + [CH3]; 310
- C-H: [CH2]OC1CCC(SC)C1 + [H]; 401
- C-H: CO[C]1CCC(SC)C1 + [H]; 396
- C-H: COC1[CH]CC(SC)C1 + [H]; 408
- C-H: COC1C[CH]C(SC)C1 + [H]; 406
- C-H: COC1CC[C](SC)C1 + [H]; 382
- C-H: [CH2]SC1CCC(OC)C1 + [H]; 393
- C-H: COC1[CH]C(SC)CC1 + [H]; 409